Electron affinities of radicals (calculated, gas phase, 298.15 K, machine-learned potential, ±2 kJ/mol):

radical	anion	electron affinity (kJ/mol)
O=C([CH]F)C=CC1CO1	O=C(C=CC1CO1)[CH-]F	208.4
O=C([CH]OC(F)(F)F)C=CC1CCC1	O=C(C=CC1CCC1)[CH-]OC(F)(F)F	218.8
O=C([CH]Cl)C=CCCO	O=C(C=CCCO)[CH-]Cl	219.5
[O]CCC=CC(=O)CC1CCC1	O=C(C=CCC[O-])CC1CCC1	228.0
O=C([CH]C1CCC1)C=CCCO	O=C(C=CCCO)[CH-]C1CCC1	230.9
[O]CCC=CC(=O)CCl	O=C(C=CCC[O-])CCl	243.2